# Enthalpies of homolysis of COC(=O)C[SiH3], computed (gas phase, 298.15 K, from a machine-learned potential, ±0.4 kcal/mol)

bond,radicals formed,enthalpy of homolysis (kcal/mol)
C-Si,[CH2]C(=O)OC + [SiH3],83.7
C-O,methyl radical ([CH3]) + [O]C(=O)C[SiH3],87.2
C-C,CO[C]=O + [CH2][SiH3],92.4
Si-H,COC(=O)C[SiH2] + hydrogen atom ([H]),93.0
C-H,COC(=O)[CH][SiH3] + hydrogen atom ([H]),96.2
C-H,[CH2]OC(=O)C[SiH3] + hydrogen atom ([H]),99.3
C-O,methoxy radical (C[O]) + O=[C]C[SiH3],99.7